Conformers, calculated (gas phase, atoms numbered as in the SMILES, hydrogens last, ±0.4 kJ/mol)

**CO[C@H](C)[C@H]1C[C@@H](O)C[C@](F)(N(CN)CCO)C1**

{"conformer": "1", "shape": "C1-O2-C3-C4 -81°; O2-C3-C5-C6 174°; C6-C7-O8-H30 63°; C9-C10-N12-C13 50°; C10-N12-C13-N14 -95°; C3 on C5 equatorial; O8 on C7 equatorial; F11 on C10 equatorial; N12 on C10 axial", "delta_e_kj_per_mol": 0.00}
{"conformer": "2", "shape": "C1-O2-C3-C4 54°; O2-C3-C5-C6 -175°; C6-C7-O8-H30 61°; C9-C10-N12-C13 -170°; C10-N12-C13-N14 -70°; C3 on C5 equatorial; O8 on C7 equatorial; F11 on C10 equatorial; N12 on C10 axial", "delta_e_kj_per_mol": 14.14}
{"conformer": "3", "shape": "C1-O2-C3-C4 -69°; O2-C3-C5-C6 65°; C6-C7-O8-H30 -178°; C9-C10-N12-C13 -167°; C10-N12-C13-N14 164°; C3 on C5 equatorial; O8 on C7 equatorial; F11 on C10 equatorial; N12 on C10 axial", "delta_e_kj_per_mol": 16.68}
{"conformer": "4", "shape": "C1-O2-C3-C4 -77°; O2-C3-C5-C6 -176°; C6-C7-O8-H30 63°; C9-C10-N12-C13 44°; C10-N12-C13-N14 72°", "delta_e_kj_per_mol": 19.25}
{"conformer": "5", "shape": "C1-O2-C3-C4 -77°; O2-C3-C5-C6 180°; C6-C7-O8-H30 179°; C9-C10-N12-C13 45°; C10-N12-C13-N14 -127°", "delta_e_kj_per_mol": 19.41}

**CO[C@H](C)[C@H]1C[C@@H](O)C[C@@](F)(N(CN)CCO)C1**

{"conformer": "1", "shape": "C1-O2-C3-C4 -73°; O2-C3-C5-C6 -65°; C6-C7-O8-H30 -174°; C9-C10-N12-C13 168°; C10-N12-C13-N14 66°; C3 on C5 equatorial; O8 on C7 equatorial; F11 on C10 axial; N12 on C10 equatorial", "delta_e_kj_per_mol": 0.00}
{"conformer": "2", "shape": "C1-O2-C3-C4 -80°; O2-C3-C5-C6 177°; C6-C7-O8-H30 -172°; C9-C10-N12-C13 -44°; C10-N12-C13-N14 -73°; C3 on C5 equatorial; O8 on C7 equatorial; F11 on C10 axial; N12 on C10 equatorial; hydrogen bond O17-H···N12 2.29 Å", "delta_e_kj_per_mol": 4.16}
{"conformer": "3", "shape": "C1-O2-C3-C4 -156°; O2-C3-C5-C6 66°; C6-C7-O8-H30 -174°; C9-C10-N12-C13 166°; C10-N12-C13-N14 73°; C3 on C5 equatorial; O8 on C7 equatorial; F11 on C10 axial; N12 on C10 equatorial", "delta_e_kj_per_mol": 16.47}
{"conformer": "4", "shape": "C1-O2-C3-C4 -78°; O2-C3-C5-C6 177°; C6-C7-O8-H30 158°; C9-C10-N12-C13 175°; C10-N12-C13-N14 -160°; hydrogen bond O8-H···O17 2.02 Å", "delta_e_kj_per_mol": 20.46}
{"conformer": "5", "shape": "C1-O2-C3-C4 -77°; O2-C3-C5-C6 178°; C6-C7-O8-H30 62°; C9-C10-N12-C13 -43°; C10-N12-C13-N14 179°; C3 on C5 equatorial; O8 on C7 equatorial; F11 on C10 axial; N12 on C10 equatorial", "delta_e_kj_per_mol": 24.80}

**COc1cnc(OC(C)=O)cn1**

{"conformer": "1", "shape": "C1-O2-C3-C4 179°; N5-C6-O7-C8 -87°; C6-O7-C8-C9 173°", "delta_e_kj_per_mol": 0.00}
{"conformer": "2", "shape": "C1-O2-C3-C4 179°; N5-C6-O7-C8 -102°; C6-O7-C8-C9 176°", "delta_e_kj_per_mol": 0.50}
{"conformer": "3", "shape": "C1-O2-C3-C4 179°; N5-C6-O7-C8 60°; C6-O7-C8-C9 12°", "delta_e_kj_per_mol": 14.01}
{"conformer": "4", "shape": "C1-O2-C3-C4 0°; N5-C6-O7-C8 -120°; C6-O7-C8-C9 178°", "delta_e_kj_per_mol": 16.30}

**CN(C)N1CCCO1**

{"conformer": "1", "shape": "C1-N2-N4-C5 164°", "delta_e_kj_per_mol": 0.00}
{"conformer": "2", "shape": "C1-N2-N4-C5 -165°", "delta_e_kj_per_mol": 5.47}
{"conformer": "3", "shape": "C1-N2-N4-C5 43°", "delta_e_kj_per_mol": 23.15}